# Enthalpies of homolysis of FCc1ccncn1 (computed, isolated molecules, 298.15 K, ±0.5 kcal/mol)

bond	radicals formed	enthalpy of homolysis (kcal/mol)
C-H	FCc1[c]cncn1 + [H]	115.5
C-H	FCc1ccn[c]n1 + [H]	109.0
C-H	FCc1c[c]ncn1 + [H]	107.0
C-F	[F] + [CH2]c1ccncn1	101.4
C-C	[CH2]F + [c]1ccncn1	100.2
C-H	F[CH]c1ccncn1 + [H]	89.3